Calculated conformers (isolated molecules, atoms numbered as in the SMILES, hydrogens last, machine-learned potential, ±0.4 kJ/mol)

**O=C(CCO)OC(=O)CCc1ccccc1**

conformer: shape | energy above the lowest (kJ/mol)
- 1: O1-C2-C3-C4 -19°; C2-C3-C4-O5 67°; C3-C4-O5-H21 -63°; O1-C2-O6-C7 -160°; C2-O6-C7-O8 29°; hydrogen bond O5-H···O1 2.15 Å | 0.0
- 2: O1-C2-C3-C4 -3°; C2-C3-C4-O5 63°; C3-C4-O5-H21 -68°; O1-C2-O6-C7 24°; C2-O6-C7-O8 35°; hydrogen bond O5-H···O1 2.22 Å | 5.1
- 3: O1-C2-C3-C4 -5°; C2-C3-C4-O5 64°; C3-C4-O5-H21 -69°; O1-C2-O6-C7 121°; C2-O6-C7-O8 -7°; hydrogen bond O5-H···O1 2.24 Å | 5.5
- 4: O1-C2-C3-C4 37°; C2-C3-C4-O5 68°; C3-C4-O5-H21 -159°; O1-C2-O6-C7 144°; C2-O6-C7-O8 -15° | 5.7
- 5: O1-C2-C3-C4 124°; C2-C3-C4-O5 -53°; C3-C4-O5-H21 -61°; O1-C2-O6-C7 128°; C2-O6-C7-O8 -11° | 8.0

**Cc1ccc(C[C@@H](Br)CCO)cc1**

- 1: C4-C5-C6-C7 -74°; C5-C6-C7-Br8 172°; C6-C7-C9-C10 173°; C7-C9-C10-O11 -60°; C9-C10-O11-H26 173° | 0.0
- 2: C4-C5-C6-C7 72°; C5-C6-C7-Br8 65°; C6-C7-C9-C10 173°; C7-C9-C10-O11 -60°; C9-C10-O11-H26 170° | 1.2
- 3: C4-C5-C6-C7 111°; C5-C6-C7-Br8 172°; C6-C7-C9-C10 168°; C7-C9-C10-O11 -60°; C9-C10-O11-H26 -66° | 1.3
- 4: C4-C5-C6-C7 -90°; C5-C6-C7-Br8 -70°; C6-C7-C9-C10 171°; C7-C9-C10-O11 -60°; C9-C10-O11-H26 172° | 2.1
- 5: C4-C5-C6-C7 -75°; C5-C6-C7-Br8 171°; C6-C7-C9-C10 177°; C7-C9-C10-O11 88°; C9-C10-O11-H26 -59° | 2.8

**O=C1OC[C@@H]([N+](=O)[O-])[C@H]1c1cccs1**

- 1: C4-C5-N6-O7 -134°; C5-C9-C10-C11 91° | 0.0
- 2: C4-C5-N6-O7 -135°; C5-C9-C10-C11 -85° | 4.5
- 3: C4-C5-N6-O7 4°; C5-C9-C10-C11 -94° | 5.5

**CCO[C@@]1(C(=O)N(C)C)CCCO1**

- 1: C1-C2-O3-C4 174°; C2-O3-C4-C5 -54°; O3-C4-C5-O6 121°; C4-C5-N7-C8 -7° | 0.0
- 2: C1-C2-O3-C4 179°; C2-O3-C4-C5 -59°; O3-C4-C5-O6 124°; C4-C5-N7-C8 -10° | 0.7
- 3: C1-C2-O3-C4 -175°; C2-O3-C4-C5 -179°; O3-C4-C5-O6 124°; C4-C5-N7-C8 176° | 1.1
- 4: C1-C2-O3-C4 -171°; C2-O3-C4-C5 69°; O3-C4-C5-O6 12°; C4-C5-N7-C8 -14° | 6.8